## Geometry of CSc1cc(S(=O)(=O)[C@H]2C[C@@H](O)S2)[nH]n1, C7H10N2O3S3 (calculated, gas phase, Å, at the energy minimum)

25
CSc1cc(S(=O)(=O)[C@H]2C[C@@H](O)S2)[nH]n1
N -1.892 -0.187 -0.635
C -0.785 0.319 -0.048
O 0.891 2.286 -0.201
H -2.196 -0.020 -1.579
H -0.076 0.168 2.031
H 1.261 -0.722 -1.958
C -0.806 -0.059 1.276
O 3.751 2.006 0.145
C 2.911 0.815 -1.867
C 1.677 0.065 -1.333
H -4.613 -2.710 3.090
H 4.721 0.442 -0.616
O -0.293 1.505 -2.249
C 3.705 0.815 -0.545
H 2.718 1.812 -2.260
H -3.949 -2.963 1.458
H 3.407 0.218 -2.628
C -4.142 -2.231 2.235
H 2.848 2.350 0.205
H -4.782 -1.444 1.850
C -2.005 -0.797 1.391
S 2.554 -0.481 0.157
S -2.598 -1.542 2.852
S 0.357 1.220 -1.000
N -2.661 -0.862 0.230

Rotational constants (GHz): 0.966, 0.237, 0.212